Computed reaction enthalpies from bond strengths (gas phase, 298.15 K, bond dissociation enthalpies in kJ/mol, ±3 kJ/mol)

O=C(Cc1ccncc1)OO[N+](=O)[O-] + hydrogen fluoride, F → O=C(CF)OO[N+](=O)[O-] + pyridine, c1ccncc1
Broken: C-C in O=C(Cc1ccncc1)OO[N+](=O)[O-] 408.5, F-H in hydrogen fluoride, F 570.3
Formed: C-F in O=C(CF)OO[N+](=O)[O-] 427.9, C-H in pyridine, c1ccncc1 468.2
ΔH = 978.8 - 896.1 = 82.7 kJ/mol